Calculated conformers (gas phase, atoms numbered as in the SMILES, hydrogens last, ±0.4 kJ/mol)

O=C(c1ccc2ccccc2c1)[C@H]1CCS[C@H]2CCOCC[C@@H]21

| conformer | shape | relative energy (kJ/mol) |
| --- | --- | --- |
| 1 | O1-C2-C3-C4 1°; O1-C2-C13-C14 -94°; C2 on C13 equatorial; C18 on C17 equatorial; C22 on C23 equatorial | 0.0 |
| 2 | O1-C2-C3-C4 179°; O1-C2-C13-C14 -97°; C2 on C13 equatorial; C18 on C17 equatorial; C22 on C23 equatorial | 2.3 |
| 3 | O1-C2-C3-C4 -1°; O1-C2-C13-C14 -91°; C2 on C13 equatorial; C18 on C17 equatorial; C22 on C23 equatorial | 6.7 |
| 4 | O1-C2-C3-C4 177°; O1-C2-C13-C14 -94°; C2 on C13 equatorial; C18 on C17 equatorial; C22 on C23 equatorial | 9.2 |

O=C(c1ccc2ccccc2c1)[C@H]1CCS[C@@H]2CCOCC[C@H]21

| conformer | shape | relative energy (kJ/mol) |
| --- | --- | --- |
| 1 | O1-C2-C3-C4 -7°; O1-C2-C13-C14 -17° | 0.0 |
| 2 | O1-C2-C3-C4 -12°; O1-C2-C13-C14 -15° | 0.0 |
| 3 | O1-C2-C3-C4 -11°; O1-C2-C13-C14 -14° | 1.0 |
| 4 | O1-C2-C3-C4 174°; O1-C2-C13-C14 -17° | 2.9 |
| 5 | O1-C2-C3-C4 -13°; O1-C2-C13-C14 -44°; C2 on C13 axial; C18 on C17 equatorial; C22 on C23 equatorial | 5.2 |

N=C/C=C\C(N)=O

| conformer | shape | relative energy (kJ/mol) |
| --- | --- | --- |
| 1 | N1-C2-C3-C4 -179°; C3-C4-C5-N6 -179°; C4-C5-N6-H12 -2° | 0.0 |
| 2 | N1-C2-C3-C4 -7°; C3-C4-C5-N6 8°; C4-C5-N6-H12 -4°; hydrogen bond N6-H···N1 1.84 Å | 6.5 |
| 3 | N1-C2-C3-C4 179°; C3-C4-C5-N6 -176°; C4-C5-N6-H12 7° | 7.9 |
| 4 | N1-C2-C3-C4 177°; C3-C4-C5-N6 -51°; C4-C5-N6-H12 -18° | 9.6 |
| 5 | N1-C2-C3-C4 174°; C3-C4-C5-N6 -48°; C4-C5-N6-H12 -172° | 13.8 |

13
N=C/C=C\C(N)=O conformer 1, 0.0 kJ/mol
N 2.20 1.52 1.54
C 1.31 0.71 1.11
C 0.65 1.03 -0.15
C -0.30 0.33 -0.78
C -0.90 -0.95 -0.28
N -1.85 -1.46 -1.12
O -0.59 -1.50 0.76
H 2.58 1.19 2.43
H 1.01 -0.20 1.62
H 1.01 1.95 -0.61
H -0.69 0.71 -1.72
H -2.12 -1.00 -1.96
H -2.31 -2.31 -0.84

13
N=C/C=C\C(N)=O conformer 2, 6.5 kJ/mol
N -0.59 -0.78 1.61
C -1.44 -0.64 0.66
C -1.14 -0.15 -0.69
C -0.03 0.38 -1.25
C 1.34 0.71 -0.76
N 1.71 0.32 0.47
O 2.08 1.33 -1.52
H -1.04 -1.14 2.45
H -2.48 -0.91 0.80
H -1.99 -0.22 -1.35
H -0.12 0.67 -2.29
H 1.06 -0.15 1.09
H 2.64 0.57 0.76

13
N=C/C=C\C(N)=O conformer 3, 7.9 kJ/mol
N -1.01 -2.07 2.14
C -0.37 -1.27 1.37
C -0.99 -0.55 0.26
C -0.41 0.32 -0.59
C 1.03 0.71 -0.56
N 1.34 1.67 -1.47
O 1.87 0.23 0.18
H -1.99 -2.12 1.85
H 0.69 -1.12 1.55
H -2.05 -0.74 0.12
H -1.02 0.77 -1.35
H 0.64 2.13 -2.02
H 2.28 2.03 -1.47

13
N=C/C=C\C(N)=O conformer 4, 9.6 kJ/mol
N 2.64 -0.24 0.75
C 1.41 0.02 0.52
C 0.91 -0.07 -0.86
C -0.35 0.13 -1.25
C -1.51 0.46 -0.37
N -1.69 -0.33 0.72
O -2.24 1.40 -0.62
H 2.84 -0.12 1.74
H 0.71 0.34 1.29
H 1.68 -0.27 -1.60
H -0.59 0.13 -2.30
H -1.25 -1.24 0.75
H -2.55 -0.21 1.23